Computed enthalpies of isomers (isolated molecules, 298.15 K)

C6H9F3O2 (±0.5 kcal/mol)

isomer: enthalpy above the lowest of these (kcal/mol)
CC(C)(CC(F)(F)F)C(=O)O: 0.0
CC[C@H](OC(C)=O)C(F)(F)F: 8.8
CC(=O)O[C@H](CCF)C(F)F: 22.4

C4H7BrO2 (±0.17 kcal/mol)

CO[C@H](O)/C=C/Br: 0.0
CO[C@H](O)/C=C\Br: 1.3

C10H17N5O2S (±0.3 kcal/mol)

C[C@H]1CC[C@H](O)[C@@H](SCc2nnn(C(N)=O)n2)C1: 0.0
C[C@H]1CC[C@@H](O)[C@H](SCc2nnn(C(N)=O)n2)C1: 1.6
C[C@H]1CC[C@@H](O)[C@@H](SCc2nnn(C(N)=O)n2)C1: 2.0
C[C@H]1CC[C@H](O)[C@H](SCc2nnn(C(N)=O)n2)C1: 3.4

C7H11ClO2 (±0.2 kcal/mol)

C=C(CCl)CO/C=C/CO: 0.0
C=C(CCl)CO/C=C\CO: 1.7

C13H18OSi (±0.2 kcal/mol)

C=C[C@H]([SiH3])OC/C=C/Cc1ccccc1: 0.0
C=C[C@H]([SiH3])OC/C=C\Cc1ccccc1: 1.9

C8H11NO (±0.5 kcal/mol)

CC(C)c1cc(O)ccn1: 0.0
C=CCCC(=O)CCC#N: 23.2
NC(=O)/C=C/C=C/C1CC1: 31.9
C#C[C@H]1CCCCN1C=O: 38.2
C=C(C)C#CCNC(C)=O: 43.0
C#CC/C=C/CNC(C)=O: 47.7
C#CCC(=O)/N=C/C(C)C: 51.4
C#CC[C@H](C=C)OC(C)=N: 62.1

C5H4S (±0.3 kcal/mol)

C#CC#CCS: 0.0
C#CC=C=CS: 1.9

C8H12FNO2 (±0.2 kcal/mol)

CC(=O)N[C@H]1C[C@@]1(C)CC(=O)F: 0.0
CC(=O)N[C@H]1C[C@]1(C)CC(=O)F: 0.5